Conformers (calculated, gas phase, atoms numbered as in the SMILES, hydrogens last, from a machine-learned potential, ±0.1 kcal/mol)

N#C[C@@H]1C[C@@H](C#Cc2c[nH]c(O/C=N\O)c2)C[C@H]1NO:

conformer,shape,ΔE (kcal/mol)
1,N10-C11-O12-C13 148°; C11-O12-C13-N14 167°; C13-N14-O15-H28 -179°; C17-C18-N19-O20 71°; C18-N19-O20-H34 -124°,0.00
2,N10-C11-O12-C13 148°; C11-O12-C13-N14 168°; C13-N14-O15-H28 -180°; C17-C18-N19-O20 72°; C18-N19-O20-H34 -125°,0.23
3,N10-C11-O12-C13 148°; C11-O12-C13-N14 169°; C13-N14-O15-H28 -180°; C17-C18-N19-O20 171°; C18-N19-O20-H34 123°,0.24
4,N10-C11-O12-C13 146°; C11-O12-C13-N14 170°; C13-N14-O15-H28 -180°; C17-C18-N19-O20 72°; C18-N19-O20-H34 -125°,0.25
5,N10-C11-O12-C13 149°; C11-O12-C13-N14 169°; C13-N14-O15-H28 -180°; C17-C18-N19-O20 -74°; C18-N19-O20-H34 125°,1.07

c1cc2cnnnc2cc1CC[C@@]12CCCC[C@@H]1CCNCN2:

conformer,shape,ΔE (kcal/mol)
1,C9-C10-C11-C12 121°; C10-C11-C12-C13 -88°; C11-C12-C13-C14 56°; C12 on C13 axial; N23 on C13 equatorial; C19 on C18 axial,0.00
2,C9-C10-C11-C12 77°; C10-C11-C12-C13 79°; C11-C12-C13-C14 53°,1.29
3,C9-C10-C11-C12 64°; C10-C11-C12-C13 85°; C11-C12-C13-C14 72°,1.61
4,C9-C10-C11-C12 99°; C10-C11-C12-C13 177°; C11-C12-C13-C14 57°,1.86
5,C9-C10-C11-C12 123°; C10-C11-C12-C13 -82°; C11-C12-C13-C14 60°,3.12

CS[C@@H]1O[C@@H]1c1ccc(F)cc1:

conformer,shape,ΔE (kcal/mol)
1,C1-S2-C3-O4 -86°; O4-C5-C6-C7 173°,0.00
2,C1-S2-C3-O4 149°; O4-C5-C6-C7 169°,1.30